Effects of one substituent, computed (gas phase)

Length of the C-C bond

substituent,molecule,length of the C-C bond (Å)
carboxymethyl,O=C(O)CCC(=O)Br,1.503
methylsulfonyl,CS(=O)(=O)CC(=O)Br,1.507
acetamido,CC(=O)NCC(=O)Br,1.517
4-fluorophenyl,O=C(Br)Cc1ccc(F)cc1,1.509
isopropenyl,C=C(C)CC(=O)Br,1.508
dimethylphosphino,CP(C)CC(=O)Br,1.489
acetoxy,CC(=O)OCC(=O)Br,1.511
propynyl,CC#CCC(=O)Br,1.513
methoxycarbonyl,COC(=O)CC(=O)Br,1.506
dihydroxyboryl,O=C(Br)CB(O)O,1.495
cyanomethyl,N#CCCC(=O)Br,1.503
amino,NCC(=O)Br,1.518

Length of the C=O bond

substituent,molecule,length of the C=O bond (Å)
acetyl,CC(=O)CC(=O)Cc1ccccc1,1.210
isopropyl,CC(C)CC(=O)Cc1ccccc1,1.212
bromo,O=C(CBr)Cc1ccccc1,1.209
mercapto,O=C(CS)Cc1ccccc1,1.211
hydroxymethyl,O=C(CCO)Cc1ccccc1,1.215
cyano,N#CCC(=O)Cc1ccccc1,1.206
2-furyl,O=C(Cc1ccccc1)Cc1ccco1,1.209
fluoro,O=C(CF)Cc1ccccc1,1.209
nitro,O=C(Cc1ccccc1)C[N+](=O)[O-],1.207
cyclopropyl,O=C(Cc1ccccc1)CC1CC1,1.211
methoxycarbonyl,COC(=O)CC(=O)Cc1ccccc1,1.209
vinyl,C=CCC(=O)Cc1ccccc1,1.211

Length of the N:N bond

substituent,molecule,length of the N:N bond (Å)
cyano,CN(C)c1ccc(C#N)nn1,1.320
cyclopropyl,CN(C)c1ccc(C2CC2)nn1,1.332
methoxycarbonyl,COC(=O)c1ccc(N(C)C)nn1,1.324
nitro,CN(C)c1ccc([N+](=O)[O-])nn1,1.323
bromo,CN(C)c1ccc(Br)nn1,1.337
carboxy,CN(C)c1ccc(C(=O)O)nn1,1.323
methylsulfonyl,CN(C)c1ccc(S(C)(=O)=O)nn1,1.325
carbamoyl,CN(C)c1ccc(C(N)=O)nn1,1.326
amino,CN(C)c1ccc(N)nn1,1.345
vinyl,C=Cc1ccc(N(C)C)nn1,1.329
mercapto,CN(C)c1ccc(S)nn1,1.336
acetyl,CC(=O)c1ccc(N(C)C)nn1,1.326